Calculated dissociation curves of C=CCCOC and C=O, O···C (isolated molecules, molecules kept rigid in the shapes that they have in contact, zero with the same shapes far apart, machine-learned potential, ±0.004 eV):

distance (Å),energy (eV)
3.00,-0.056
3.20,-0.127
3.40,-0.143
3.60,-0.134
3.80,-0.116
4.10,-0.088
4.40,-0.065
4.90,-0.039
5.40,-0.024
6.40,-0.011
7.40,-0.006
9.40,-0.002